## Calculated effects of one substituent (gas phase, 298.15 K, ±0.03 eV)

### Addition of water to the C≡N bond with O

| substituent | molecule | product | reaction enthalpy (eV) |
| --- | --- | --- | --- |
| bromo | C=CC(C#N)CBr | C=CC(CBr)C(N)=O | -0.851 |
| 4-chlorophenyl | C=CC(C#N)Cc1ccc(Cl)cc1 | C=CC(Cc1ccc(Cl)cc1)C(N)=O | -0.820 |
| phenoxy | C=CC(C#N)COc1ccccc1 | C=CC(COc1ccccc1)C(N)=O | -0.814 |
| hydroxymethyl | C=CC(C#N)CCO | C=CC(CCO)C(N)=O | -0.812 |
| H | C=CC(C)C#N | C=CC(C)C(N)=O | -0.776 |
| aminomethyl | C=CC(C#N)CCN | C=CC(CCN)C(N)=O | -0.745 |
| allyl | C=CCCC(C#N)C=C | C=CCCC(C=C)C(N)=O | -0.740 |

### Bond dissociation enthalpy

| substituent | molecule | product | bond dissociation enthalpy (eV) |
| --- | --- | --- | --- |
| tert-butyl | CC(C)(C)CNS(=O)(=O)c1cccc(C#N)c1 | CC(C)(C)C[N]S(=O)(=O)c1cccc(C#N)c1 + [H] | 4.359 |
| hydroxymethyl | N#Cc1cccc(S(=O)(=O)NCCO)c1 | N#Cc1cccc(S(=O)(=O)[N]CCO)c1 + [H] | 4.399 |
| ethynyl | C#CCNS(=O)(=O)c1cccc(C#N)c1 | C#CC[N]S(=O)(=O)c1cccc(C#N)c1 + [H] | 4.418 |
| carbamoyl | N#Cc1cccc(S(=O)(=O)NCC(N)=O)c1 | N#Cc1cccc(S(=O)(=O)[N]CC(N)=O)c1 + [H] | 4.491 |
| dimethylamino | CN(C)CNS(=O)(=O)c1cccc(C#N)c1 | CN(C)C[N]S(=O)(=O)c1cccc(C#N)c1 + [H] | 4.503 |
| aminomethyl | N#Cc1cccc(S(=O)(=O)NCCN)c1 | N#Cc1cccc(S(=O)(=O)[N]CCN)c1 + [H] | 4.519 |
| chloro | N#Cc1cccc(S(=O)(=O)NCCl)c1 | N#Cc1cccc(S(=O)(=O)[N]CCl)c1 + [H] | 4.581 |
| methoxycarbonyl | COC(=O)CNS(=O)(=O)c1cccc(C#N)c1 | COC(=O)C[N]S(=O)(=O)c1cccc(C#N)c1 + [H] | 4.625 |

### Proton affinity

| substituent | molecule | product | proton affinity (eV) |
| --- | --- | --- | --- |
| fluoro | FN1CCOC(Cc2ccccc2)C1 | F[NH+]1CCOC(Cc2ccccc2)C1 | 9.186 |
| bromo | BrN1CCOC(Cc2ccccc2)C1 | Br[NH+]1CCOC(Cc2ccccc2)C1 | 9.417 |
| mercapto | SN1CCOC(Cc2ccccc2)C1 | S[NH+]1CCOC(Cc2ccccc2)C1 | 9.431 |
| acetamido | CC(=O)NN1CCOC(Cc2ccccc2)C1 | CC(=O)N[NH+]1CCOC(Cc2ccccc2)C1 | 9.741 |
| amino | NN1CCOC(Cc2ccccc2)C1 | N[NH+]1CCOC(Cc2ccccc2)C1 | 9.792 |
| H | c1ccc(CC2CNCCO2)cc1 | c1ccc(CC2C[NH2+]CCO2)cc1 | 9.827 |
| dimethylamino | CN(C)N1CCOC(Cc2ccccc2)C1 | CN(C)[NH+]1CCOC(Cc2ccccc2)C1 | 9.927 |
| aminomethyl | NCN1CCOC(Cc2ccccc2)C1 | NC[NH+]1CCOC(Cc2ccccc2)C1 | 10.239 |